Electron affinities of radicals, calculated (isolated molecules, 298.15 K, ±2 kJ/mol)

radical: anion, electron affinity (kJ/mol)
- C#CN1CCC(O)[CH]C1=O: C#CN1CCC(O)[CH-]C1=O, 224.0
- [O]Cc1cc(O)no1: [O-]Cc1cc(O)no1, 242.2
- C#CN1CCC([O])CC1=O: C#CN1CCC([O-])CC1=O, 258.2
- [C]#CN1CCC(O)CC1=O: [C-]#CN1CCC(O)CC1=O, 268.8
- [O]c1cc(CO)on1: [O-]c1cc(CO)on1, 276.8
- [O]P(=O)(O)c1ccccc1: O=P([O-])(O)c1ccccc1, 420.9